Reaction energies (computed, isolated molecules, 298.15 K, ±0.6 kcal/mol)

reaction,ΔH (kcal/mol),Gibbs energy of reaction (kcal/mol)
C#CCC(O)CC#C + ClCl (chlorine) = C#CCC(O)C(Cl)C#C + Cl (hydrogen chloride),-25.8,-25.1
C#CCC(O)CC#N + [H][H] (hydrogen) = C=CCC(O)CC#N,-40.6,-31.7
C#CCC(O)CC(=O)O = C#CCC(=O)CC(=O)O + [H][H] (hydrogen),19.7,10.4
C#CCC(O)CC(C)(C)C + C (methane) = C#CCC(O)CC + CC(C)C (isobutane),3.2,1.0